# Bond dissociation enthalpies, calculated (gas phase, 298.15 K, ±2 kJ/mol)

## CC(=O)OC(N)(C#N)CC1CC1

bond: radicals formed, bond dissociation enthalpy (kJ/mol)
C-O: CC([O])=O + N#C[C](N)CC1CC1, 310
C-C: CC(=O)O[C](N)C#N + [CH2]C1CC1, 326
C-N: CC(=O)O[C](C#N)CC1CC1 + [NH2], 353
C-C: [CH3] + N#CC(N)(CC1CC1)O[C]=O, 393
C-H: CC(=O)OC(N)(C#N)[CH]C1CC1 + [H], 412
C-H: [CH2]C(=O)OC(N)(C#N)CC1CC1 + [H], 412
C-O: C[C]=O + N#CC(N)([O])CC1CC1, 413
C-C: [CH2]C(N)(C#N)OC(C)=O + [CH]1CC1, 427
N-H: CC(=O)OC([NH])(C#N)CC1CC1 + [H], 442
C-H: CC(=O)OC(N)(C#N)C[C]1CC1 + [H], 448
C-H: CC(=O)OC(N)(C#N)CC1[CH]C1 + [H], 457
C-C: CC(=O)O[C](N)CC1CC1 + [C]#N, 462

## ON1CCC(C(F)(F)F)CC1

N-O: [OH] + FC(F)(F)C1CC[N]CC1, 268
O-H: [O]N1CCC(C(F)(F)F)CC1 + [H], 317
C-H: ON1[CH]CC(C(F)(F)F)CC1 + [H], 399
C-H: ON1CC[C](C(F)(F)F)CC1 + [H], 418
C-C: ON1CC[CH]CC1 + F[C](F)F, 422
C-H: ON1C[CH]C(C(F)(F)F)CC1 + [H], 424
C-F: ON1CCC([C](F)F)CC1 + [F], 535

## c1ncc2c(n1)CCC2

C-H: [CH]1CCc2ncncc21 + [H], 366
C-H: [CH]1CCc2cncnc21 + [H], 370
C-H: [CH]1Cc2cncnc2C1 + [H], 407
C-H: [c]1ncnc2c1CCC2 + [H], 444
C-H: [c]1ncc2c(n1)CCC2 + [H], 455

## CP(C)CC(O)C#N

C-C: [CH2]P(C)C + N#C[CH]O, 310
C-P: C[P]C + [CH2]C(O)C#N, 316
C-P: [CH3] + C[P]CC(O)C#N, 317
C-O: CP(C)C[CH]C#N + [OH], 349
C-H: CP(C)C[C](O)C#N + [H], 356
C-H: CP(C)[CH]C(O)C#N + [H], 406
C-H: [CH2]P(C)CC(O)C#N + [H], 411
O-H: CP(C)CC([O])C#N + [H], 456
C-C: CP(C)C[CH]O + [C]#N, 471

## Fc1c(C(F)CCc2cnc(C(F)(F)F)cn2)n[nH]c1Br

C-C: [CH2]C(F)c1n[nH]c(Br)c1F + [CH2]c1cnc(C(F)(F)F)cn1, 343
C-C: F[CH]c1n[nH]c(Br)c1F + [CH2]Cc1cnc(C(F)(F)F)cn1, 361
C-Br: Fc1[c][nH]nc1C(F)CCc1cnc(C(F)(F)F)cn1 + [Br], 364
C-H: Fc1c(C(F)C[CH]c2cnc(C(F)(F)F)cn2)n[nH]c1Br + [H], 367
C-H: F[C](CCc1cnc(C(F)(F)F)cn1)c1n[nH]c(Br)c1F + [H], 385
C-H: Fc1c(C(F)[CH]Cc2cnc(C(F)(F)F)cn2)n[nH]c1Br + [H], 422
C-C: [CH2]CC(F)c1n[nH]c(Br)c1F + FC(F)(F)c1cn[c]cn1, 429
C-C: Fc1c(C(F)CCc2cn[c]cn2)n[nH]c1Br + F[C](F)F, 429
N-H: FC1=C(Br)[N]N=C1C(F)CCc1cnc(C(F)(F)F)cn1 + [H], 431
C-F: Fc1c([CH]CCc2cnc(C(F)(F)F)cn2)n[nH]c1Br + [F], 432
C-H: Fc1c(C(F)CCc2[c]nc(C(F)(F)F)cn2)n[nH]c1Br + [H], 451
C-H: Fc1c(C(F)CCc2cnc(C(F)(F)F)[c]n2)n[nH]c1Br + [H], 452
C-C: Fc1[c]n[nH]c1Br + F[CH]CCc1cnc(C(F)(F)F)cn1, 463
C-F: F[C](F)c1cnc(CCC(F)c2n[nH]c(Br)c2F)cn1 + [F], 494
C-F: [F] + FC(CCc1cnc(C(F)(F)F)cn1)c1[c]c(Br)[nH]n1, 523

## CCCSCF

C-S: [CH2]CC + FC[S], 310
C-S: CCC[S] + [CH2]F, 315
C-C: [CH2]C + [CH2]SCF, 348
C-C: [CH3] + [CH2]CSCF, 371
C-H: CC[CH]SCF + [H], 395
C-H: CCCS[CH]F + [H], 400
C-H: C[CH]CSCF + [H], 408
C-H: [CH2]CCSCF + [H], 426
C-F: [CH2]SCCC + [F], 438

## COCC#CCC#N

C-O: C[O] + [CH2]C#CCC#N, 303
C-H: COCC#C[CH]C#N + [H], 349
C-H: CO[CH]C#CCC#N + [H], 352
C-O: [CH3] + N#CCC#CC[O], 356
C-H: [CH2]OCC#CCC#N + [H], 407
C-C: [CH2]C#CCOC + [C]#N, 441
C-C: [C]#CCOC + [CH2]C#N, 476
C-C: [CH2]OC + [C]#CCC#N, 504

## CSc1cccc(NCC(C)(C)C)c1

C-S: [CH3] + CC(C)(C)CNc1cccc([S])c1, 279
C-N: CSc1cccc([NH])c1 + [CH2]C(C)(C)C, 307
C-C: [CH2]Nc1cccc(SC)c1 + C[C](C)C, 326
C-S: C[S] + CC(C)(C)CNc1c[c]ccc1, 361
N-H: CSc1cccc([N]CC(C)(C)C)c1 + [H], 363
C-C: CSc1cccc(NC[C](C)C)c1 + [CH3], 363
C-H: CSc1cccc(N[CH]C(C)(C)C)c1 + [H], 382
C-H: [CH2]Sc1cccc(NCC(C)(C)C)c1 + [H], 392
C-N: CSc1c[c]ccc1 + CC(C)(C)C[NH], 416
C-H: [CH2]C(C)(C)CNc1cccc(SC)c1 + [H], 423
C-H: CSc1[c]c(NCC(C)(C)C)ccc1 + [H], 468
C-H: CSc1c[c]cc(NCC(C)(C)C)c1 + [H], 469
C-H: CSc1[c]ccc(NCC(C)(C)C)c1 + [H], 474
C-H: CSc1cc[c]c(NCC(C)(C)C)c1 + [H], 476